Computed deprotonation enthalpies of C=C=COC(C)=O (gas phase, 298.15 K, ±0.019 eV)

ion formed: atom | deprotonation enthalpy (eV)
C=C=COC([CH2-])=O: C | 15.716